Conformers, calculated (isolated molecules, atoms numbered as in the SMILES, hydrogens last, ±0.1 kcal/mol)

C[C@@H]1N[C@H]1CSc1coc(N(O)CN)n1:

| conformer | shape | relative energy (kcal/mol) |
| --- | --- | --- |
| 1 | N3-C4-C5-S6 -83°; C4-C5-S6-C7 65°; C5-S6-C7-C8 -132°; O9-C10-N11-O12 50°; C10-N11-O12-H25 -112° | 0.00 |
| 2 | N3-C4-C5-S6 -84°; C4-C5-S6-C7 64°; C5-S6-C7-C8 -134°; O9-C10-N11-O12 -42°; C10-N11-O12-H25 108° | 0.08 |
| 3 | N3-C4-C5-S6 -67°; C4-C5-S6-C7 -62°; C5-S6-C7-C8 126°; O9-C10-N11-O12 172°; C10-N11-O12-H25 -1°; hydrogen bond O12-H···N15 2.00 Å | 0.84 |
| 4 | N3-C4-C5-S6 43°; C4-C5-S6-C7 79°; C5-S6-C7-C8 -147°; O9-C10-N11-O12 173°; C10-N11-O12-H25 1°; hydrogen bond O12-H···N15 2.00 Å | 0.84 |
| 5 | N3-C4-C5-S6 -84°; C4-C5-S6-C7 64°; C5-S6-C7-C8 -134°; O9-C10-N11-O12 -40°; C10-N11-O12-H25 161° | 1.80 |

C[C@@H]1N[C@H]1N[C@@]12CCC[C@@H]1CC[C@@H](C(=O)[C@@H]1CC[C@@H](CCO)C1)C2:

| conformer | shape | relative energy (kcal/mol) |
| --- | --- | --- |
| 1 | N3-C4-N5-C6 -84°; C4-N5-C6-C7 62°; C12-C13-C14-O15 94°; C13-C14-C16-C17 -77°; C18-C19-C20-C21 -62°; N5 on C6 equatorial; C7 on C6 axial; C9 on C10 equatorial; C14 on C13 equatorial | 0.00 |
| 2 | N3-C4-N5-C6 165°; C4-N5-C6-C7 63°; C12-C13-C14-O15 26°; C13-C14-C16-C17 -169°; C18-C19-C20-C21 -69°; N5 on C6 equatorial; C7 on C6 axial; C9 on C10 equatorial; C14 on C13 equatorial | 0.79 |
| 3 | N3-C4-N5-C6 -96°; C4-N5-C6-C7 63°; C12-C13-C14-O15 60°; C13-C14-C16-C17 -69°; C18-C19-C20-C21 -71°; N5 on C6 equatorial; C7 on C6 axial; C9 on C10 equatorial; C14 on C13 equatorial | 0.84 |
| 4 | N3-C4-N5-C6 153°; C4-N5-C6-C7 -169°; C12-C13-C14-O15 56°; C13-C14-C16-C17 -173°; C18-C19-C20-C21 -179°; N5 on C6 equatorial; C7 on C6 axial; C9 on C10 equatorial; C14 on C13 equatorial | 1.11 |
| 5 | N3-C4-N5-C6 -82°; C4-N5-C6-C7 58°; C12-C13-C14-O15 26°; C13-C14-C16-C17 -158°; C18-C19-C20-C21 172°; N5 on C6 equatorial; C7 on C6 axial; C9 on C10 equatorial; C14 on C13 equatorial | 1.66 |

C[C@@H]1N[C@H]1N[C@@]12CCC[C@@H]1CC[C@@H](C(=O)[C@H]1CC[C@H](CCO)C1)C2:

| conformer | shape | relative energy (kcal/mol) |
| --- | --- | --- |
| 1 | N3-C4-N5-C6 174°; C4-N5-C6-C7 71°; C12-C13-C14-O15 80°; C13-C14-C16-C17 168°; C18-C19-C20-C21 65°; N5 on C6 equatorial; C7 on C6 axial; C9 on C10 equatorial; C14 on C13 equatorial | 0.00 |
| 2 | N3-C4-N5-C6 -77°; C4-N5-C6-C7 -172°; C12-C13-C14-O15 99°; C13-C14-C16-C17 165°; C18-C19-C20-C21 66°; N5 on C6 equatorial; C7 on C6 axial; C9 on C10 equatorial; C14 on C13 equatorial | 0.10 |
| 3 | N3-C4-N5-C6 165°; C4-N5-C6-C7 -176°; C12-C13-C14-O15 110°; C13-C14-C16-C17 -26°; C18-C19-C20-C21 62°; N5 on C6 equatorial; C7 on C6 axial; C9 on C10 equatorial; C14 on C13 equatorial | 0.17 |
| 4 | N3-C4-N5-C6 155°; C4-N5-C6-C7 72°; C12-C13-C14-O15 -6°; C13-C14-C16-C17 53°; C18-C19-C20-C21 68°; N5 on C6 equatorial; C7 on C6 axial; C9 on C10 equatorial; C14 on C13 equatorial | 0.25 |
| 5 | N3-C4-N5-C6 153°; C4-N5-C6-C7 70°; C12-C13-C14-O15 32°; C13-C14-C16-C17 83°; C18-C19-C20-C21 -54°; N5 on C6 equatorial; C7 on C6 axial; C9 on C10 equatorial; C14 on C13 equatorial | 0.64 |

C[C@@H]1N[C@@]2(C(=O)Nc3ccccc3Cl)OCC[C@@H]2C[C@@H]1C(F)(F)F:

| conformer | shape | relative energy (kcal/mol) |
| --- | --- | --- |
| 1 | N3-C4-C5-O6 -139°; C4-C5-N7-C8 179°; C5-N7-C8-C9 -13°; C19-C20-C21-F22 66°; C1 on C2 axial; C5 on C4 axial; O15 on C4 equatorial; C17 on C18 equatorial; C21 on C20 equatorial | 0.00 |
| 2 | N3-C4-C5-O6 -98°; C4-C5-N7-C8 -175°; C5-N7-C8-C9 5°; C19-C20-C21-F22 -54°; C1 on C2 axial; C5 on C4 axial; O15 on C4 equatorial; C17 on C18 equatorial; C21 on C20 equatorial | 1.33 |
| 3 | N3-C4-C5-O6 -179°; C4-C5-N7-C8 178°; C5-N7-C8-C9 2°; C19-C20-C21-F22 164°; hydrogen bond N7-H···N3 2.00 Å | 3.82 |

C[C@@H]1N[C@@]2(C(=O)Nc3ccccc3Cl)OCC[C@@H]2C[C@H]1C(F)(F)F:

| conformer | shape | relative energy (kcal/mol) |
| --- | --- | --- |
| 1 | N3-C4-C5-O6 -63°; C4-C5-N7-C8 179°; C5-N7-C8-C9 3°; C19-C20-C21-F22 73°; hydrogen bond N7-H···O15 1.97 Å | 0.00 |
| 2 | N3-C4-C5-O6 -164°; C4-C5-N7-C8 176°; C5-N7-C8-C9 -7°; C19-C20-C21-F22 -165°; hydrogen bond N7-H···N3 2.03 Å | 0.71 |

C[C@@H]1N[C@@]2(C(=O)Nc3ccccc3Cl)OCC[C@H]2C[C@@H]1C(F)(F)F:

| conformer | shape | relative energy (kcal/mol) |
| --- | --- | --- |
| 1 | N3-C4-C5-O6 152°; C4-C5-N7-C8 -174°; C5-N7-C8-C9 2°; C19-C20-C21-F22 53°; C1 on C2 equatorial; C5 on C4 equatorial; O15 on C4 axial; C17 on C18 equatorial; C21 on C20 axial | 0.00 |
| 2 | N3-C4-C5-O6 -67°; C4-C5-N7-C8 179°; C5-N7-C8-C9 5°; C19-C20-C21-F22 -75°; C1 on C2 equatorial; C5 on C4 equatorial; O15 on C4 axial; C17 on C18 equatorial; C21 on C20 axial; hydrogen bond N7-H···O15 2.03 Å | 0.41 |
| 3 | N3-C4-C5-O6 -86°; C4-C5-N7-C8 -176°; C5-N7-C8-C9 4°; C19-C20-C21-F22 171°; C1 on C2 equatorial; C5 on C4 equatorial; O15 on C4 axial; C17 on C18 equatorial; C21 on C20 axial; hydrogen bond N7-H···O15 2.08 Å | 1.40 |
| 4 | N3-C4-C5-O6 -58°; C4-C5-N7-C8 177°; C5-N7-C8-C9 3°; C19-C20-C21-F22 49°; hydrogen bond N7-H···O15 2.03 Å | 1.81 |
| 5 | N3-C4-C5-O6 -125°; C4-C5-N7-C8 178°; C5-N7-C8-C9 0°; C19-C20-C21-F22 166°; C1 on C2 equatorial; C5 on C4 equatorial; O15 on C4 axial; C17 on C18 equatorial; C21 on C20 axial | 2.48 |